**Effects of one substituent, calculated (isolated molecules, 298.15 K, from a machine-learned potential, ±2 kJ/mol)**

Bond dissociation enthalpy

substituent	molecule	product	bond dissociation enthalpy (kJ/mol)
4-pyridyl	COCC(Cc1ccncc1)OC(C)=O	[CH2]C(=O)OC(COC)Cc1ccncc1 + [H]	411
4-chlorophenyl	COCC(Cc1ccc(Cl)cc1)OC(C)=O	[CH2]C(=O)OC(COC)Cc1ccc(Cl)cc1 + [H]	412
trifluoromethoxy	COCC(COC(F)(F)F)OC(C)=O	[CH2]C(=O)OC(COC)COC(F)(F)F + [H]	413
phenoxy	COCC(COc1ccccc1)OC(C)=O	[CH2]C(=O)OC(COC)COc1ccccc1 + [H]	413
bromo	COCC(CBr)OC(C)=O	[CH2]C(=O)OC(CBr)COC + [H]	413
H	COCC(C)OC(C)=O	[CH2]C(=O)OC(C)COC + [H]	413
methyl	CCC(COC)OC(C)=O	[CH2]C(=O)OC(CC)COC + [H]	413
trimethylsilyl	COCC(C[Si](C)(C)C)OC(C)=O	[CH2]C(=O)OC(COC)C[Si](C)(C)C + [H]	413

substituent	molecule	product	bond dissociation enthalpy (kJ/mol)
trifluoromethyl	FC(F)(F)NC(=S)NC(F)(F)F	FC(F)(F)[N]C(=S)NC(F)(F)F + [H]	391
4-chlorophenyl	FC(F)(F)NC(=S)Nc1ccc(Cl)cc1	FC(F)(F)[N]C(=S)Nc1ccc(Cl)cc1 + [H]	391
cyclopropyl	FC(F)(F)NC(=S)NC1CC1	FC(F)(F)[N]C(=S)NC1CC1 + [H]	395
methoxy	CONC(=S)NC(F)(F)F	CONC(=S)[N]C(F)(F)F + [H]	395
H	NC(=S)NC(F)(F)F	NC(=S)[N]C(F)(F)F + [H]	398
amino	NNC(=S)NC(F)(F)F	NNC(=S)[N]C(F)(F)F + [H]	398
nitro	O=[N+]([O-])NC(=S)NC(F)(F)F	O=[N+]([O-])NC(=S)[N]C(F)(F)F + [H]	401

Deprotonation enthalpy

substituent	molecule	product	deprotonation enthalpy (kJ/mol)
nitro	CC(C)(C)c1ccc([N+](=O)[O-])[nH]1	CC(C)(C)c1ccc([N+](=O)[O-])[n-]1	1403
carboxy	CC(C)(C)c1ccc(C(=O)O)[nH]1	CC(C)(C)c1ccc(C(=O)O)[n-]1	1415
formyl	CC(C)(C)c1ccc(C=O)[nH]1	CC(C)(C)c1ccc(C=O)[n-]1	1437
acetoxy	CC(=O)Oc1ccc(C(C)(C)C)[nH]1	CC(=O)Oc1ccc(C(C)(C)C)[n-]1	1438
chloro	CC(C)(C)c1ccc(Cl)[nH]1	CC(C)(C)c1ccc(Cl)[n-]1	1443
phenyl	CC(C)(C)c1ccc(-c2ccccc2)[nH]1	CC(C)(C)c1ccc(-c2ccccc2)[n-]1	1450
ethynyl	C#Cc1ccc(C(C)(C)C)[nH]1	C#Cc1ccc(C(C)(C)C)[n-]1	1456
mercapto	CC(C)(C)c1ccc(S)[nH]1	CC(C)(C)c1ccc(S)[n-]1	1456
hydroxy	CC(C)(C)c1ccc(O)[nH]1	CC(C)(C)c1ccc(O)[n-]1	1462
methoxy	COc1ccc(C(C)(C)C)[nH]1	COc1ccc(C(C)(C)C)[n-]1	1473
isopropyl	CC(C)c1ccc(C(C)(C)C)[nH]1	CC(C)c1ccc(C(C)(C)C)[n-]1	1481
ethyl	CCc1ccc(C(C)(C)C)[nH]1	CCc1ccc(C(C)(C)C)[n-]1	1485